Relaxed molecules, calculated positions (Å). Atoms in the order of the SMILES, hydrogens last

19
C5H10N2O2
N 1.694 -0.755 1.156
C 0.923 -0.459 -0.033
C -0.215 -1.454 -0.253
C -1.170 -0.769 -1.248
C -0.757 0.723 -1.271
C 0.201 0.893 -0.105
O -0.580 1.078 1.091
N 0.083 1.963 1.972
O -0.513 2.083 2.975
H 1.100 -0.723 1.973
H 2.434 -0.079 1.292
H 1.600 -0.491 -0.892
H -0.714 -1.616 0.703
H 0.154 -2.416 -0.598
H -1.086 -1.204 -2.241
H -2.206 -0.883 -0.936
H -1.599 1.407 -1.196
H -0.222 0.958 -2.192
H 0.876 1.744 -0.197

Bonds of each atom but hydrogen, with their lengths:
N1: C2 1.448, H10 1.011, H11 1.011
C2: N1 1.448, C3 1.528, C6 1.534, H12 1.094
C3: C2 1.528, C4 1.540, H13 1.090, H14 1.087
C4: C3 1.540, C5 1.548, H15 1.087, H16 1.088
C5: C4 1.548, C6 1.519, H17 1.087, H18 1.091
C6: C2 1.534, C5 1.519, O7 1.440, H19 1.090
O7: C6 1.440, N8 1.414
N8: O7 1.414, O9 1.173
O9: N8 1.173

Double bond: N8=O9

SMILES: N[C@H]1CCC[C@H]1ON=O


23
C11H10ClN
C 2.666 -0.322 -3.479
C 1.639 -0.312 -2.850
C 0.409 -0.235 -2.073
C 0.204 1.105 -1.384
N 0.979 2.107 -1.467
C -1.021 1.184 -0.510
C -0.861 0.336 0.728
C -1.696 -0.747 0.984
C -1.528 -1.531 2.122
C -0.506 -1.223 3.006
Cl -0.285 -2.191 4.425
C 0.343 -0.148 2.774
C 0.161 0.625 1.636
H 3.567 -0.353 -4.039
H 0.397 -1.018 -1.311
H -0.452 -0.427 -2.718
H 1.772 1.890 -2.071
H -1.897 0.846 -1.068
H -1.165 2.229 -0.242
H -2.495 -0.983 0.294
H -2.180 -2.368 2.321
H 1.131 0.077 3.478
H 0.820 1.461 1.441

Bonds of each atom but hydrogen, with their lengths:
C1: C2 1.204, H14 1.061
C2: C1 1.204, C3 1.457
C3: C2 1.457, C4 1.521, H15 1.093, H16 1.093
C4: C3 1.521, N5 1.269, C6 1.507
N5: C4 1.269, H17 1.020
C6: C4 1.507, C7 1.509, H18 1.092, H19 1.088
C7: C6 1.509, C8 1.391, C13 1.397
C8: C7 1.391, C9 1.392, H20 1.082
C9: C8 1.392, C10 1.386, H21 1.079
C10: C9 1.386, Cl11 1.732, C12 1.389
Cl11: C10 1.732
C12: C10 1.389, C13 1.388, H22 1.080
C13: C7 1.397, C12 1.388, H23 1.082

Double bond: C4=N5
Triple bond: C1#C2
Aromatic bonds: C7:C8, C7:C13, C8:C9, C9:C10, C10:C12, C12:C13

SMILES: C#CCC(=N)Cc1ccc(Cl)cc1


29
C13H13NOS
C 1.044 3.311 3.298
C 0.204 2.249 3.599
C -0.291 1.416 2.596
C 0.063 1.665 1.275
O -0.379 0.942 0.198
C -1.238 -0.150 0.420
S -0.420 -1.619 1.077
C 0.789 -1.871 -0.255
C 0.151 -2.048 -1.598
C 0.186 -1.032 -2.547
C -0.445 -1.227 -3.772
N -1.093 -2.344 -4.103
C -1.120 -3.316 -3.185
C -0.527 -3.218 -1.935
C 0.912 2.726 0.962
C 1.397 3.544 1.970
H 1.421 3.948 4.083
H -0.072 2.051 4.625
H -0.924 0.585 2.862
H -1.659 -0.381 -0.555
H -2.042 0.094 1.114
H 1.478 -1.029 -0.261
H 1.338 -2.765 0.040
H 0.686 -0.098 -2.332
H -0.431 -0.445 -4.520
H -1.647 -4.219 -3.468
H -0.599 -4.037 -1.232
H 1.170 2.897 -0.073
H 2.050 4.366 1.718

Bonds of each atom but hydrogen, with their lengths:
C1: C2 1.387, C16 1.394, H17 1.079
C2: C1 1.387, C3 1.395, H18 1.081
C3: C2 1.395, C4 1.390, H19 1.078
C4: C3 1.390, O5 1.370, C15 1.394
O5: C4 1.370, C6 1.407
C6: O5 1.407, S7 1.805, H20 1.087, H21 1.090
S7: C6 1.805, C8 1.816
C8: S7 1.816, C9 1.497, H22 1.088, H23 1.090
C9: C8 1.497, C10 1.391, C14 1.394
C10: C9 1.391, C11 1.392, H24 1.081
C11: C10 1.392, N12 1.333, H25 1.082
N12: C11 1.333, C13 1.337
C13: N12 1.337, C14 1.387, H26 1.083
C14: C9 1.394, C13 1.387, H27 1.082
C15: C4 1.394, C16 1.386, H28 1.080
C16: C1 1.394, C15 1.386, H29 1.080

Aromatic bonds: C1:C2, C1:C16, C2:C3, C3:C4, C4:C15, C9:C10, C9:C14, C10:C11, C11:N12, N12:C13, C13:C14, C15:C16

SMILES: c1ccc(OCSCc2ccncc2)cc1


22
C10H11N
C -0.525 3.715 -0.804
C 0.161 2.725 -0.877
C 0.947 1.497 -0.957
C 0.082 0.243 -0.776
C 0.907 -1.001 -0.964
C 0.755 -2.111 -0.240
C -0.279 -2.263 0.835
C -1.317 -1.147 0.779
C -0.645 0.216 0.578
C 0.290 0.479 1.681
N 1.032 0.661 2.548
H -1.108 4.599 -0.742
H 1.730 1.513 -0.196
H 1.443 1.447 -1.927
H -0.699 0.275 -1.542
H 1.669 -0.966 -1.735
H 1.412 -2.952 -0.422
H -0.773 -3.231 0.737
H 0.215 -2.268 1.810
H -1.988 -1.307 -0.066
H -1.921 -1.139 1.686
H -1.389 1.013 0.595

Bonds of each atom but hydrogen, with their lengths:
C1: C2 1.207, H12 1.061
C2: C1 1.207, C3 1.460
C3: C2 1.460, C4 1.534, H13 1.092, H14 1.091
C4: C3 1.534, C5 1.504, C9 1.537, H15 1.094
C5: C4 1.504, C6 1.334, H16 1.085
C6: C5 1.334, C7 1.499, H17 1.083
C7: C6 1.499, C8 1.525, H18 1.091, H19 1.093
C8: C7 1.525, C9 1.533, H20 1.091, H21 1.090
C9: C4 1.537, C8 1.533, C10 1.470, H22 1.090
C10: C9 1.470, N11 1.156
N11: C10 1.156

Double bond: C5=C6
Triple bonds: C1#C2, C10#N11

SMILES: C#CC[C@H]1C=CCC[C@H]1C#N